Reaction enthalpies from bond strengths, calculated (isolated molecules, 298.15 K, bond dissociation enthalpies in kcal/mol, machine-learned potential, ±0.8 kcal/mol)

CCOC1CCC(NC(=O)c2ccccc2)c2ccccc2S1 + chlorine, ClCl -> CCOC1CCC(NC(=O)c2ccccc2)c2c(Cl)cccc2S1 + hydrogen chloride, Cl
Broken: C-H in CCOC1CCC(NC(=O)c2ccccc2)c2ccccc2S1 112.9, Cl-Cl in chlorine, ClCl 57.8
Formed: C-Cl in CCOC1CCC(NC(=O)c2ccccc2)c2c(Cl)cccc2S1 92.8, H-Cl in hydrogen chloride, Cl 103.0
ΔH = 170.7 - 195.8 = -25.1 kcal/mol